# Computed reaction thermochemistry (gas phase, 298.15 K, ±0.4 to 1 kcal/mol)

reaction: heat of reaction (kcal/mol)
NC1CCCC1C(F)(F)F + chlorine, ClCl ⇌ NC1CC(Cl)CC1C(F)(F)F + hydrogen chloride, Cl: -30.8
NC1CCCC1C(F)(F)F + chlorine, ClCl ⇌ NC1CCCC1(Cl)C(F)(F)F + hydrogen chloride, Cl: -28.1
NC1CCCC1C(F)(F)F + methane, C ⇌ CC1CCCC1N + fluoroform, FC(F)F: 10.7
COc1cc(C(=O)O)c2nnsc2c1[Si](C)(C)C + methylamine, CN ⇌ CNC(=O)c1cc(OC)c([Si](C)(C)C)c2snnc12 + water, O: -10.2
COc1cc(C(=O)O)c2nnsc2c1[Si](C)(C)C + chlorine, ClCl ⇌ COc1cc(C(=O)O)c2nnsc2c1[Si](C)(C)CCl + hydrogen chloride, Cl: -25.4
COc1cc(C(=O)O)c2nnsc2c1[Si](C)(C)C ⇌ COc1ccc2nnsc2c1[Si](C)(C)C + carbon dioxide, O=C=O: -4.3
COc1cc(C(=O)O)c2nnsc2c1[Si](C)(C)C + methane, C ⇌ COc1cc(C)c2nnsc2c1[Si](C)(C)C + formic acid, O=CO: 8.2
C#CC(C)(C)CC1CC1 + methane, C ⇌ C#CC(C)CC1CC1 + ethane, CC: 4.5
C#CC(C)(C)CC1CC1 + methane, C ⇌ acetylene, C#C + CC(C)(C)CC1CC1: 7.0
C#CC(C)(C)CC1CC1 + chlorine, ClCl ⇌ C#CC(C)(C)C(Cl)C1CC1 + hydrogen chloride, Cl: -30.1
C#CC(C)(C)CC1CC1 + hydrogen, [H][H] ⇌ C#CC(C)(C)CC(C)C: -35.6
NC(=O)c1cnccc1Br + chlorine, ClCl ⇌ NC(=O)c1c(Br)ccnc1Cl + hydrogen chloride, Cl: -28.3
NC(=O)c1cnccc1Br + water, O ⇌ ammonia, N + O=C(O)c1cnccc1Br: 2.2
NC(=O)c1cnccc1Br + hydrogen chloride, Cl ⇌ NC(=O)c1cnccc1Cl + hydrogen bromide, Br: 0.6
NC(=O)c1cnccc1Br + methane, C ⇌ Cc1cnccc1Br + formamide, NC=O: 3.3
COC(=O)C(CCSC)CC(F)(F)F + methane, C ⇌ CCSC + COC(=O)C(C)CC(F)(F)F: 2.9
COC(=O)C(CCSC)CC(F)(F)F + water, O ⇌ methanol, CO + CSCCC(CC(F)(F)F)C(=O)O: 5.7
COC(=O)C(CCSC)CC(F)(F)F + chlorine, ClCl ⇌ COC(=O)C(CCSC)C(Cl)C(F)(F)F + hydrogen chloride, Cl: -23.0
COC(=O)C(CCSC)CC(F)(F)F + hydrogen peroxide, OO ⇌ COC(=O)C(CCS(C)=O)CC(F)(F)F + water, O: -51.9
CC(=O)OC(C)(C)CC(F)(F)F + methane, C ⇌ ethane, CC + CC(=O)OC(C)CC(F)(F)F: 3.8
CC(=O)OC(C)(C)CC(F)(F)F + water, O ⇌ acetic acid, CC(=O)O + CC(C)(O)CC(F)(F)F: 0.7
CC(=O)OC(C)(C)CC(F)(F)F + methane, C ⇌ CC(=O)OC(C)(C)C + CC(F)(F)F: -1.0
CC(=O)OC(C)(C)CC(F)(F)F + chlorine, ClCl ⇌ CC(C)(CC(F)(F)F)OC(=O)CCl + hydrogen chloride, Cl: -23.1
Nc1ccc(OO)cc1 + nitric acid, O[N+](=O)[O-] ⇌ Nc1ccc(OO)cc1[N+](=O)[O-] + water, O: -31.9
Nc1ccc(OO)cc1 + hydrogen, [H][H] ⇌ Nc1ccc(O)cc1 + water, O: -79.2
Nc1ccc(OO)cc1 + chlorine, ClCl ⇌ Nc1ccc(OO)cc1Cl + hydrogen chloride, Cl: -30.3
Nc1ccc(OO)cc1 + chlorine, ClCl ⇌ Nc1ccc(OO)c(Cl)c1 + hydrogen chloride, Cl: -29.2
C[SiH2]CC(=O)O ⇌ C[SiH2]C + carbon dioxide, O=C=O: -8.2
C[SiH2]CC(=O)O + methane, C ⇌ acetic acid, CC(=O)O + C[SiH2]C: 0.9
C[SiH2]CC(=O)O + methane, C ⇌ CC[SiH2]C + formic acid, O=CO: 11.4
C[SiH2]CC(=O)O + methanol, CO ⇌ COC(=O)C[SiH2]C + water, O: -6.1
CS(=O)(=O)C1CCCC(C2CC2)O1 + hydrogen, [H][H] ⇌ CCCC1CCCC(S(C)(=O)=O)O1: -36.4
CS(=O)(=O)C1CCCC(C2CC2)O1 + hydrogen, [H][H] ⇌ CC(C)C1CCCC(S(C)(=O)=O)O1: -37.3
CS(=O)(=O)C1CCCC(C2CC2)O1 + chlorine, ClCl ⇌ CS(=O)(=O)C1CCCC(C2(Cl)CC2)O1 + hydrogen chloride, Cl: -29.1
CS(=O)(=O)C1CCCC(C2CC2)O1 + chlorine, ClCl ⇌ O=S(=O)(CCl)C1CCCC(C2CC2)O1 + hydrogen chloride, Cl: -23.7
C#CC1CCCC(SC)N1 + chlorine, ClCl ⇌ C#CC1CCC(Cl)C(SC)N1 + hydrogen chloride, Cl: -29.6
C#CC1CCCC(SC)N1 + chlorine, ClCl ⇌ C#CC1(Cl)CCCC(SC)N1 + hydrogen chloride, Cl: -31.6
C#CC1CCCC(SC)N1 + methane, C ⇌ acetylene, C#C + CSC1CCCC(C)N1: 4.6
C#CC1CCCC(SC)N1 + hydrogen, [H][H] ⇌ C=CC1CCCC(SC)N1: -42.0
COc1c[nH]c2cc(C(F)(F)F)ccc12 + methane, C ⇌ COc1c[nH]c2cc(C)ccc12 + fluoroform, FC(F)F: 6.8
COc1c[nH]c2cc(C(F)(F)F)ccc12 + nitric acid, O[N+](=O)[O-] ⇌ COc1c[nH]c2cc(C(F)(F)F)cc([N+](=O)[O-])c12 + water, O: -24.6
COc1c[nH]c2cc(C(F)(F)F)ccc12 + nitric acid, O[N+](=O)[O-] ⇌ COc1c[nH]c2cc(C(F)(F)F)c([N+](=O)[O-])cc12 + water, O: -23.2
COc1c[nH]c2cc(C(F)(F)F)ccc12 + chlorine, ClCl ⇌ COc1c[nH]c2c(Cl)c(C(F)(F)F)ccc12 + hydrogen chloride, Cl: -27.0
COCC=CC=Nc1ccncc1 + hydrogen bromide, Br ⇌ COCCC(Br)C=Nc1ccncc1: -14.5
COCC=CC=Nc1ccncc1 + methane, C ⇌ C=CC=Nc1ccncc1 + CCOC: 3.8
COCC=CC=Nc1ccncc1 + chlorine, ClCl ⇌ COC(Cl)C=CC=Nc1ccncc1 + hydrogen chloride, Cl: -33.5
COCC=CC=Nc1ccncc1 + chlorine, ClCl ⇌ COCC=CC=Nc1ccnc(Cl)c1 + hydrogen chloride, Cl: -30.9